Acidities of CCc1c(CN)cccc1C(F)(F)F, calculated (gas phase, 298.15 K, machine-learned potential, ±2 kJ/mol)

| ion formed | atom | deprotonation enthalpy (kJ/mol) |
| --- | --- | --- |
| CCc1c(C[NH-])cccc1C(F)(F)F | N | 1602 |